Computed enthalpies of isomers (isolated molecules, 298.15 K, ±1 kJ/mol)

**C9H18S**

isomer: enthalpy above the lowest of these (kJ/mol)
CSC/C=C/CC(C)(C)C: 0.0
CSC/C=C\CC(C)(C)C: 4.2

**C10H16OS2**

C1C[C@H]2CC[C@@H]3CSCO[C@]23CS1: 0.0
C1C[C@H]2CC[C@H]3CSCO[C@@]23CS1: 2.1
C1C[C@H]2CC[C@H]3CSCO[C@]23CS1: 18.8
C1C[C@H]2CC[C@@H]3CSCO[C@@]23CS1: 78.6

**C12H9FO2**

C#C/C=C/C(=O)OCc1ccc(F)cc1: 0.0
C#C/C=C\C(=O)OCc1ccc(F)cc1: 11.1